# Conformers of CN(C#N)[C@H](c1nnno1)[C@H]1CCCCO[C@H]1C(F)F, calculated (isolated molecules, atoms numbered as in the SMILES, hydrogens last, ±0.1 kcal/mol)

conformer	shape	relative energy (kcal/mol)
1	C1-N2-C5-C6 56°; N2-C5-C6-N7 -76°; N2-C5-C11-C12 172°; O16-C17-C18-F19 -70°	0.00
2	C1-N2-C5-C6 -160°; N2-C5-C6-N7 119°; N2-C5-C11-C12 56°; O16-C17-C18-F19 -73°	0.91
3	C1-N2-C5-C6 -66°; N2-C5-C6-N7 95°; N2-C5-C11-C12 -179°; O16-C17-C18-F19 -52°	0.93
4	C1-N2-C5-C6 -55°; N2-C5-C6-N7 116°; N2-C5-C11-C12 50°; O16-C17-C18-F19 -180°	1.32
5	C1-N2-C5-C6 -69°; N2-C5-C6-N7 -90°; N2-C5-C11-C12 -176°; O16-C17-C18-F19 -51°	1.82